## Heats of reaction (calculated, gas phase, 298.15 K, ±2 kJ/mol)

reaction: type; ΔH (kJ/mol)
- NCCS(=O)CC=O + water (O) -> NCCSCC=O + hydrogen peroxide (OO): reverse of the oxidation of the sulfur atom with hydrogen peroxide; 210
- NCCSCC(O)O -> NCCSCC=O + water (O): reverse of the hydration of the carbonyl group; 37
- NCCSCC=NO + water (O) -> NCCSCC=O + hydroxylamine (NO): reverse of the oxime formation; 59
- NCC(Cl)SCC=O + hydrogen chloride (Cl) -> NCCSCC=O + chlorine (ClCl): reverse of the chlorination of a saturated carbon; 124